Conformers of CP(C)c1ccc([C@@H]2CO2)o1 (calculated, gas phase, atoms numbered as in the SMILES, hydrogens last, from a machine-learned potential, ±0.4 kJ/mol)

| conformer | shape | energy above the lowest (kJ/mol) |
| --- | --- | --- |
| 1 | C1-P2-C4-C5 -131°; C6-C7-C8-C9 61° | 0.0 |
| 2 | C1-P2-C4-C5 125°; C6-C7-C8-C9 54° | 0.1 |
| 3 | C1-P2-C4-C5 127°; C6-C7-C8-C9 -15° | 1.9 |
| 4 | C1-P2-C4-C5 107°; C6-C7-C8-C9 60° | 5.3 |